## Calculated tautomeric equilibria (isolated molecules, 298.15 K, from a machine-learned potential, ±0.014 eV)

{"tautomer_a": "C=CNC(=O)NC", "tautomer_b": "C=CN=C(O)NC", "delta_h_a_to_b_ev": 0.685, "delta_g_a_to_b_ev": 0.697}
{"tautomer_a": "C=CNC(=O)NC", "tautomer_b": "C=CNC(O)=NC", "delta_h_a_to_b_ev": 0.731, "delta_g_a_to_b_ev": 0.732}
{"tautomer_a": "C=CNC(=O)NC", "tautomer_b": "CC=NC(O)=NC", "delta_h_a_to_b_ev": 0.641, "delta_g_a_to_b_ev": 0.626}
{"tautomer_a": "C=CNC(=O)NC", "tautomer_b": "CC=NC(=O)NC", "delta_h_a_to_b_ev": -0.085, "delta_g_a_to_b_ev": -0.108}
{"tautomer_a": "CC(=O)OCCO", "tautomer_b": "C=C(O)OCCO", "delta_h_a_to_b_ev": 1.125, "delta_g_a_to_b_ev": 1.132}